**Conformers of CP(C)/C=C\C=N\[C@H]1CO1 (computed, gas phase, atoms numbered as in the SMILES, hydrogens last, ±0.1 kcal/mol)**

conformer: shape, relative energy (kcal/mol)
1: C1-P2-C4-C5 130°; C4-C5-C6-N7 -180°; C6-N7-C8-C9 -76°, 0.00
2: C1-P2-C4-C5 177°; C4-C5-C6-N7 177°; C6-N7-C8-C9 -75°, 0.48
3: C1-P2-C4-C5 129°; C4-C5-C6-N7 179°; C6-N7-C8-C9 149°, 1.00
4: C1-P2-C4-C5 126°; C4-C5-C6-N7 -178°; C6-N7-C8-C9 153°, 1.03